## Computed enthalpies of isomers (isolated molecules, 298.15 K)

### C9H13F2NO (±1 kJ/mol)

isomer	relative enthalpy (kJ/mol)
C=C[C@H](C[C@@H](C=C)C(F)F)C(N)=O	2
C=C[C@@H](C[C@@H](C=C)C(F)F)C(N)=O	0

### C6H9NO3 (±0.8 kJ/mol)

isomer	relative enthalpy (kJ/mol)
COCC(=O)/N=C\C(C)=O	8
COCC(=O)/N=C/C(C)=O	0

### C11H16O (±0.9 kJ/mol)

isomer	relative enthalpy (kJ/mol)
C=CC/C=C/C=C\C=C/COC	12
C=CC/C=C/C=C/C=C\COC	6
C=CC/C=C/C=C\C=C\COC	6
C=CC/C=C/C=C/C=C/COC	0

### C15H16N4O2 (±4 kJ/mol)

isomer	relative enthalpy (kJ/mol)
CNc1ccc(/C=C/Cc2cnc(NO)c(C=O)n2)cc1	207
O=C(C[C@H]1CC[C@@H](Oc2ccnnn2)N1)c1ccccc1	157
Cc1ccc(/C=N/O)c(NCc2nc(C)cnc2C=O)c1	138
O=C(c1ncnc2cncnc12)[C@H]1COC[C@H]2CCC[C@H]21	54
O=C[C@H]1CCC[C@](O)(/N=C/c2cncc3nccnc23)C1	31
O[C@H](c1ccncn1)[C@@]12CNCC[C@@H]1c1cccnc1O2	0

### C8H13F2NO (±0.9 kJ/mol)

isomer	relative enthalpy (kJ/mol)
C=CCC/C(=N/CC(F)F)OC	15
C=CCC/C(=N\CC(F)F)OC	0

### C9H8Cl2O (±0.9 kJ/mol)

isomer	relative enthalpy (kJ/mol)
Cl/C=C/OCc1ccc(Cl)cc1	2
Cl/C=C\OCc1ccc(Cl)cc1	0

### C10H18OS (±0.9 kJ/mol)

isomer	relative enthalpy (kJ/mol)
C=C[C@H](COC)S/C=C\C(C)C	2
C=C[C@H](COC)S/C=C/C(C)C	0

### C12H14N4O5S (±1.3 kJ/mol)

isomer	relative enthalpy (kJ/mol)
COC#C[C@]1(C(=O)O)[C@H]2SCN[C@]21NCc1nc(OC)no1	17
COC#C[C@]1(C(=O)O)[C@@H]2SCN[C@@]21NCc1nc(OC)no1	0